Calculated geometry of N=C(CCCO)OCc1ccc(F)cc1, C11H14FNO2 (isolated molecules, Å, at the energy minimum)

Rotational constants (GHz): 0.950, 0.384, 0.341

29
N=C(CCCO)OCc1ccc(F)cc1 C11H14FNO2
C -1.3496 0.7329 -0.8189
H 0.5311 -2.4496 2.8001
F 0.5214 1.4962 -4.3908
C -0.0924 1.2475 -3.2224
H -0.8312 -0.6396 -3.8942
C -0.5957 -1.2387 1.4726
C -1.9804 0.4462 0.5112
C -0.0029 2.1877 -2.2112
C -1.4168 -0.1907 -1.8601
H 1.3396 0.0375 0.0202
H 0.7865 1.1975 1.8314
H 2.0659 -2.0775 0.9435
O 1.7390 1.1833 1.6981
H -0.5794 2.6417 -0.2032
H -1.9465 -1.1198 -1.7067
H -2.7256 -0.3411 0.4393
C -0.6427 1.9206 -1.0078
C 2.0116 0.0557 0.8839
H 0.5149 -0.7360 3.2063
H -0.7646 -3.0053 0.8787
O -0.9804 0.0610 1.4796
H -2.4244 1.3436 0.9346
C 0.5816 -1.4452 2.3825
H 3.0249 0.1843 0.5075
N -1.1809 -2.0910 0.7373
H 0.5527 3.0992 -2.3718
H 2.7181 -1.3066 2.3867
C -0.7903 0.0630 -3.0754
C 1.9164 -1.2569 1.6493